Calculated positions (Å) and forces (eV/Å, ±0.009), distorted molecules. Atoms in the order of the SMILES, hydrogens last

C=C(C)[C@@H]1O[C@H]1CC(C)=O:

Energy above the relaxed shape: 0.387 eV

atom x y z Fx Fy Fz
C1 0.862 0.752 3.091 1.147 -2.312 0.709
C2 0.037 0.842 2.069 -0.848 0.003 -0.423
C3 -0.687 2.084 1.684 0.096 1.244 1.055
C4 -0.299 -0.331 1.216 1.861 0.497 -0.274
O5 0.485 -1.513 1.384 -0.343 0.056 -0.265
C6 0.686 -0.738 0.185 -1.257 -0.695 0.238
C7 0.238 -1.382 -1.100 0.226 -0.525 0.128
C8 -0.022 -0.377 -2.194 0.377 3.696 1.232
C9 -0.370 -0.912 -3.531 1.389 -1.127 -0.358
O10 0.070 0.878 -1.960 -0.317 -4.017 -0.837
H11 1.329 -0.246 3.336 -0.575 1.239 -0.385
H12 1.116 1.547 3.745 0.043 0.779 0.254
H13 -0.489 2.395 0.679 0.127 -0.059 -0.746
H14 -0.406 2.945 2.328 0.024 -0.613 -0.263
H15 -1.762 2.004 1.801 -0.258 -0.309 -0.092
H16 -1.335 -0.433 0.994 -0.754 -0.446 -0.141
H17 1.610 -0.229 0.154 0.826 0.575 0.063
H18 -0.682 -1.940 -0.906 -0.104 0.086 -0.054
H19 0.946 -2.172 -1.452 -0.293 0.698 0.195
H20 -0.558 -0.136 -4.217 -0.332 0.966 -0.689
H21 -1.194 -1.610 -3.518 -0.279 -0.180 0.216
H22 0.514 -1.488 -3.926 -0.759 0.446 0.436

Bond to hydrogen, length, relaxed length, force on H away from its neighbour:
C1–H11 1.129 1.080 -1.417
C1–H12 1.060 1.081 0.751
C3–H13 1.070 1.092 0.707
C3–H14 1.111 1.088 -0.621
C3–H15 1.084 1.092 0.269
C4–H16 1.064 1.088 0.806
C6–H17 1.055 1.084 0.999
C7–H18 1.093 1.093 0.034
C7–H19 1.118 1.093 -0.740
C9–H20 1.053 1.085 1.220
C9–H21 1.080 1.090 0.332
C9–H22 1.127 1.091 -0.976

C1CC(CCCC2CCC2)C1:

Energy above the relaxed shape: 0.287 eV

atom x y z Fx Fy Fz
C1 0.187 -3.992 -2.071 0.003 -0.024 -0.005
C2 -1.072 -3.587 -1.273 0.006 0.027 -0.009
C3 -0.256 -2.425 -0.663 0.085 0.095 0.016
C4 -0.931 -1.092 -0.431 -0.729 -0.135 -0.798
C5 -0.009 0.024 -0.087 2.059 -1.316 4.197
C6 -0.625 1.349 0.211 -0.596 0.604 -0.612
C7 0.345 2.411 0.677 0.098 -0.111 -0.004
C8 -0.195 3.796 1.100 -0.007 -0.025 -0.015
C9 0.868 3.818 2.219 0.019 0.025 -0.008
C10 0.965 2.282 2.089 0.016 0.007 -0.012
C11 0.724 -2.561 -1.853 -0.027 -0.006 -0.001
H12 0.783 -4.722 -1.523 -0.010 0.009 -0.003
H13 0.055 -4.339 -3.093 0.001 0.008 0.011
H14 -1.847 -3.199 -1.935 0.001 0.000 0.001
H15 -1.513 -4.317 -0.598 0.001 -0.005 0.013
H16 0.236 -2.763 0.253 0.003 0.016 0.007
H17 -1.719 -1.204 0.322 0.091 0.090 0.014
H18 -1.429 -0.783 -1.357 -0.258 -0.281 -0.106
H19 0.531 -0.312 0.936 -0.910 0.601 -1.865
H20 0.834 0.092 -0.743 0.326 0.185 -0.867
H21 -1.101 1.665 -0.722 -0.188 0.364 0.043
H22 -1.426 1.251 0.951 0.041 -0.093 -0.015
H23 1.143 2.539 -0.059 0.004 0.005 -0.008
H24 -1.199 3.700 1.515 -0.014 0.002 0.005
H25 -0.188 4.597 0.364 -0.001 -0.009 0.004
H26 0.586 4.233 3.184 0.002 -0.010 -0.009
H27 1.786 4.298 1.881 -0.021 -0.006 0.006
H28 1.944 1.818 2.185 -0.005 -0.003 0.002
H29 0.267 1.786 2.764 -0.011 -0.015 0.013
H30 0.419 -1.901 -2.667 0.001 0.005 -0.009
H31 1.787 -2.431 -1.669 0.022 0.000 0.011

Bond to hydrogen, length, relaxed length, force on H away from its neighbour:
C1–H12 1.090 1.090 -0.013
C1–H13 1.087 1.087 -0.013
C2–H14 1.091 1.091 -0.001
C2–H15 1.088 1.088 0.011
C3–H16 1.093 1.093 0.002
C4–H17 1.096 1.096 -0.065
C4–H18 1.096 1.096 0.128
C5–H19 1.205 1.095 -2.159
C5–H20 1.070 1.095 0.800
C6–H21 1.094 1.094 0.150
C6–H22 1.095 1.095 -0.032
C7–H23 1.093 1.093 0.009
C8–H24 1.091 1.091 0.015
C8–H25 1.088 1.088 -0.009
C9–H26 1.088 1.088 -0.012
C9–H27 1.090 1.090 -0.022
C10–H28 1.088 1.088 -0.003
C10–H29 1.090 1.090 0.022
C11–H30 1.091 1.091 0.009
C11–H31 1.087 1.087 0.023